**Computed bonds broken and formed (isolated molecules, 298.15 K, bond dissociation enthalpies in kJ/mol, machine-learned potential, ±2 kJ/mol)**

C1=CN(c2ccncc2)C=CN1 + C → Cc1ccncc1 + C1=CNC=CN1; broken C-N in C1=CN(c2ccncc2)C=CN1 277.1, C-H in C 438.0; formed C-C in Cc1ccncc1 432.1, N-H in C1=CNC=CN1 261.4; ΔH 715.1 - 693.5 = 21.6 kJ/mol

O=c1cc(CCO)oc2ccccc12 + Cl → O=c1cc(CC(O)Cl)oc2ccccc12 + [H][H]; broken C-H in O=c1cc(CCO)oc2ccccc12 399.3, Cl-H in Cl 431.1; formed C-Cl in O=c1cc(CC(O)Cl)oc2ccccc12 348.4, H-H in [H][H] 435.4; ΔH 830.4 - 783.8 = 46.6 kJ/mol